Relaxed molecules, computed positions (Å). Atoms in the order of the SMILES, hydrogens last

# CO[C@](O)(C#N)CCCO

21
CO[C@](O)(C#N)CCCO
C 2.45 -1.14 -0.69
O 1.59 -0.18 -0.09
C 0.48 0.18 -0.87
O -0.29 -0.90 -1.26
C 0.96 0.81 -2.14
N 1.35 1.33 -3.09
C -0.28 1.25 -0.08
C -0.70 0.84 1.34
C -1.97 0.03 1.45
O -1.72 -1.30 0.99
H 3.24 -1.33 0.03
H 1.91 -2.06 -0.91
H 2.88 -0.74 -1.62
H -0.80 -1.19 -0.49
H -1.14 1.55 -0.67
H 0.38 2.11 -0.01
H 0.12 0.31 1.83
H -0.87 1.76 1.90
H -2.28 -0.01 2.50
H -2.77 0.49 0.87
H -2.54 -1.80 1.00

# FCOC(=S)Cc1ccc(F)cc1

21
FCOC(=S)Cc1ccc(F)cc1
F -3.72 -2.09 1.14
C -3.09 -0.90 0.92
O -1.86 -1.12 0.30
C -0.80 -1.46 1.06
S -0.79 -1.64 2.67
C 0.41 -1.60 0.17
C 0.89 -0.24 -0.29
C 1.75 0.50 0.51
C 2.18 1.77 0.12
C 1.71 2.27 -1.08
F 2.11 3.49 -1.47
C 0.85 1.57 -1.90
C 0.44 0.30 -1.49
H -3.68 -0.32 0.22
H -2.95 -0.40 1.88
H 1.19 -2.11 0.73
H 0.14 -2.21 -0.69
H 2.10 0.09 1.44
H 2.85 2.35 0.72
H 0.51 2.00 -2.83
H -0.24 -0.27 -2.12

# COCc1ccnc(-c2ccc(OC)cc2)n1

31
COCc1ccnc(-c2ccc(OC)cc2)n1
C -5.75 0.46 1.57
O -4.50 -0.14 1.82
C -3.52 0.35 0.94
C -2.21 -0.33 1.21
C -2.05 -1.28 2.21
C -0.77 -1.82 2.33
N 0.25 -1.46 1.56
C -0.01 -0.53 0.63
C 1.10 -0.12 -0.25
C 0.92 0.88 -1.22
C 1.97 1.26 -2.04
C 3.22 0.65 -1.91
O 4.18 1.10 -2.76
C 5.46 0.51 -2.64
C 3.41 -0.34 -0.95
C 2.35 -0.72 -0.13
N -1.20 0.05 0.42
H -6.46 0.05 2.28
H -6.09 0.24 0.55
H -5.70 1.55 1.69
H -3.39 1.43 1.06
H -3.80 0.16 -0.10
H -2.87 -1.58 2.84
H -0.56 -2.57 3.09
H -0.05 1.34 -1.31
H 1.84 2.03 -2.78
H 5.42 -0.57 -2.83
H 6.07 0.98 -3.40
H 5.89 0.69 -1.66
H 4.37 -0.82 -0.83
H 2.50 -1.48 0.61

# CC(=O)O[C@H](CC#N)[C@@H]1CO1

20
CC(=O)O[C@H](CC#N)[C@@H]1CO1
C -0.31 -1.82 -2.47
C 0.18 -1.53 -1.09
O 0.77 -2.29 -0.37
O -0.13 -0.26 -0.73
C 0.28 0.13 0.58
C -0.65 -0.45 1.64
C -2.05 -0.07 1.40
N -3.14 0.23 1.18
C 0.27 1.63 0.59
C 1.51 2.38 0.39
O 0.96 2.20 1.70
H 0.13 -1.12 -3.18
H -0.05 -2.84 -2.74
H -1.39 -1.69 -2.51
H 1.29 -0.23 0.78
H -0.57 -1.53 1.65
H -0.35 -0.07 2.62
H -0.67 2.10 0.35
H 2.43 1.83 0.20
H 1.47 3.39 0.02

C5 [C@H]: H15, C6, C9 anticlockwise seen from O4

# Cc1ccc(/C=C/[C@H]2C[C@@H]2c2ccco2)cc1

33
Cc1ccc(/C=C/[C@H]2C[C@@H]2c2ccco2)cc1
C 5.07 3.46 1.06
C 3.86 2.57 1.01
C 3.36 2.10 -0.20
C 2.26 1.26 -0.25
C 1.62 0.86 0.93
C 0.45 -0.04 0.93
C 0.03 -0.79 -0.09
C -1.17 -1.65 -0.07
C -2.26 -1.48 0.95
C -2.51 -1.04 -0.47
C -3.43 -1.77 -1.33
C -4.25 -1.40 -2.35
C -4.90 -2.59 -2.80
C -4.43 -3.59 -2.03
O -3.53 -3.12 -1.12
C 2.11 1.34 2.14
C 3.21 2.18 2.18
H 5.17 4.04 0.14
H 5.98 2.87 1.18
H 5.01 4.16 1.89
H 3.84 2.41 -1.13
H 1.89 0.93 -1.21
H -0.09 -0.09 1.87
H 0.59 -0.80 -1.02
H -1.04 -2.66 -0.44
H -2.76 -2.38 1.27
H -2.15 -0.71 1.70
H -2.50 0.03 -0.64
H -4.37 -0.39 -2.72
H -5.62 -2.68 -3.60
H -4.62 -4.65 -2.00
H 1.62 1.05 3.06
H 3.57 2.55 3.14

C6=C7 E: C5 and C8 on opposite sides

# CC(=O)C/C=C\[C@H]1C[C@@H]1c1ccc([N+](=O)[O-])cc1

33
CC(=O)C/C=C\[C@H]1C[C@@H]1c1ccc([N+](=O)[O-])cc1
C 0.70 0.22 -4.26
C 0.44 -0.67 -3.08
O -0.59 -0.62 -2.45
C 1.55 -1.63 -2.68
C 2.64 -0.86 -1.97
C 2.58 -0.49 -0.69
C 1.47 -0.76 0.24
C 1.78 -0.98 1.70
C 1.11 0.29 1.27
C -0.31 0.54 1.63
C -0.62 0.91 2.95
C -1.93 1.17 3.33
C -2.93 1.04 2.37
N -4.32 1.30 2.77
O -5.19 1.16 1.92
O -4.52 1.65 3.92
C -2.66 0.67 1.06
C -1.34 0.43 0.70
H 1.68 0.70 -4.16
H 0.74 -0.39 -5.17
H -0.08 0.96 -4.36
H 1.12 -2.40 -2.04
H 1.96 -2.10 -3.58
H 3.51 -0.58 -2.55
H 3.41 0.07 -0.27
H 0.64 -1.32 -0.16
H 1.18 -1.71 2.23
H 2.82 -0.94 2.01
H 1.74 1.17 1.27
H 0.17 0.99 3.68
H -2.18 1.45 4.33
H -3.47 0.59 0.35
H -1.12 0.14 -0.32

C5=C6 Z: C4 and C7 on the same side